## Geometry of CSC[C@@H](O)[Si](C)(C)C, C6H16OSSi, computed (gas phase, Å, at the energy minimum)

25
CSC[C@@H](O)[Si](C)(C)C C6H16OSSi
C 0.25 0.08 2.60
H 1.57 0.90 -0.89
H -0.48 -0.41 -1.29
H -2.99 0.08 2.08
H 0.47 -0.82 -3.32
H 1.99 -1.05 -4.19
S 2.39 -1.13 -1.87
C 1.53 -0.16 -0.61
C -0.85 2.13 0.61
H 2.12 -0.30 0.30
H 1.64 0.52 -3.45
C -2.46 -0.40 1.26
C 0.09 -0.60 -0.38
H -1.37 2.27 -0.34
H 0.63 -2.44 -0.68
C 1.53 -0.56 -3.34
H -0.25 0.51 3.47
H 0.40 -0.99 2.80
H -2.40 -1.47 1.48
H -1.40 2.68 1.37
H 1.24 0.55 2.52
O 0.04 -1.99 -0.06
H 0.14 2.58 0.52
H -3.06 -0.28 0.36
Si -0.76 0.31 1.05

Rotational constants (GHz): 1.919, 0.582, 0.565